## Conformers (calculated, gas phase, atoms numbered as in the SMILES, hydrogens last, machine-learned potential, ±0.4 kJ/mol)

### CS(=O)(=O)[C@H]1NC[C@H]2NC[C@@H](N)[C@]21N

conformer	shape	energy above the lowest (kJ/mol)
1	C1-S2-C5-N6 72°; C10-C11-N12-H27 -177°; C11-C13-N14-H29 -53°; hydrogen bond N12-H···O4 2.00 Å	0.00
2	C1-S2-C5-N6 67°; C10-C11-N12-H27 -174°; C11-C13-N14-H29 80°; hydrogen bond N6-H···N12 2.27 Å; hydrogen bond N12-H···O4 2.00 Å	1.38
3	C1-S2-C5-N6 62°; C10-C11-N12-H27 -74°; C11-C13-N14-H29 48°; hydrogen bond N9-H···O4 2.24 Å; hydrogen bond N12-H···O3 2.06 Å	10.54
4	C1-S2-C5-N6 -33°; C10-C11-N12-H27 54°; C11-C13-N14-H29 -169°	17.12
5	C1-S2-C5-N6 75°; C10-C11-N12-H27 48°; C11-C13-N14-H29 -54°; hydrogen bond N12-H···O4 2.04 Å	18.71

### CS(=O)(=O)[C@H]1NC[C@H]2NC[C@@H](N)[C@@]21N

conformer	shape	energy above the lowest (kJ/mol)
1	C1-S2-C5-N6 -41°; C10-C11-N12-H27 178°; C11-C13-N14-H29 -38°; hydrogen bond N12-H···O4 2.28 Å; hydrogen bond N14-H···N12 2.28 Å	0.00
2	C1-S2-C5-N6 77°; C10-C11-N12-H27 173°; C11-C13-N14-H29 -175°	6.13
3	C1-S2-C5-N6 -47°; C10-C11-N12-H27 180°; C11-C13-N14-H29 125°; hydrogen bond N14-H···N12 2.17 Å	7.98
4	C1-S2-C5-N6 80°; C10-C11-N12-H27 57°; C11-C13-N14-H29 60°	11.72

### CS(=O)(=O)[C@H]1NC[C@H]2NCCC[C@@]2(S(=O)(=O)CBr)S1

conformer	shape	energy above the lowest (kJ/mol)
1	C1-S2-C5-N6 73°; C12-C13-S14-O15 172°; C13-S14-C17-Br18 -85°; S2 on C5 equatorial; N9 on C8 axial; C12 on C13 equatorial; S14 on C13 axial; C7 on C8 equatorial; S14 on C13 equatorial; S19 on C13 axial	0.00
2	C1-S2-C5-N6 73°; C12-C13-S14-O15 165°; C13-S14-C17-Br18 64°; S2 on C5 equatorial; N9 on C8 axial; C12 on C13 equatorial; S14 on C13 axial; C7 on C8 equatorial; S14 on C13 equatorial; S19 on C13 axial	2.46
3	C1-S2-C5-N6 -171°; C12-C13-S14-O15 -71°; C13-S14-C17-Br18 68°; S2 on C5 equatorial; N9 on C8 axial; C12 on C13 equatorial; S14 on C13 axial; C7 on C8 equatorial; S14 on C13 equatorial; S19 on C13 axial	7.48
4	C1-S2-C5-N6 55°; C12-C13-S14-O15 53°; C13-S14-C17-Br18 166°; hydrogen bond N9-H···O16 2.18 Å	14.49
5	C1-S2-C5-N6 55°; C12-C13-S14-O15 -50°; C13-S14-C17-Br18 178°; S2 on C5 axial; N9 on C8 equatorial; C12 on C13 axial; S14 on C13 equatorial; C7 on C8 axial; S14 on C13 axial; S19 on C13 equatorial	15.71